**Bond strengths of CC(C)C(C)CO, calculated (isolated molecules, 298.15 K, ±0.019 eV)**

bond: radicals formed | bond dissociation enthalpy (eV)
C-C: [CH3] (methyl radical) + C[CH]C(C)CO | 3.755
C-C: C[CH]C (isopropyl radical) + C[CH]CO | 3.680
C-C: CC(C)[CH]CO + [CH3] (methyl radical) | 3.799
C-C: C[CH]C(C)C + [CH2]O | 3.634
C-O: [CH2]C(C)C(C)C + [OH] (hydroxyl radical) | 4.063
C-H: [CH2]C(C)C(C)CO + [H] (hydrogen atom) | 4.398
C-H: C[C](C)C(C)CO + [H] (hydrogen atom) | 4.166
C-H: C[C](CO)C(C)C + [H] (hydrogen atom) | 4.199
C-H: [CH2]C(CO)C(C)C + [H] (hydrogen atom) | 4.359
C-H: CC(C)C(C)[CH]O + [H] (hydrogen atom) | 4.106
O-H: CC(C)C(C)C[O] + [H] (hydrogen atom) | 4.519